Conformers (computed, gas phase, atoms numbered as in the SMILES, hydrogens last, ±0.1 kcal/mol):

COC(=O)/C(C)=C/P(C)C:

conformer,shape,energy above the lowest (kcal/mol)
1,C1-O2-C3-O4 0°; O2-C3-C5-C6 -180°; C5-C7-P8-C9 -74°,0.00
2,C1-O2-C3-O4 0°; O2-C3-C5-C6 2°; C5-C7-P8-C9 -75°,0.18
3,C1-O2-C3-O4 0°; O2-C3-C5-C6 0°; C5-C7-P8-C9 145°,0.32
4,C1-O2-C3-O4 0°; O2-C3-C5-C6 177°; C5-C7-P8-C9 -61°,5.10

COC(=O)/C(C)=C\P(C)C:

conformer,shape,energy above the lowest (kcal/mol)
1,C1-O2-C3-O4 0°; O2-C3-C5-C6 -8°; C5-C7-P8-C9 177°,0.00
2,C1-O2-C3-O4 -4°; O2-C3-C5-C6 166°; C5-C7-P8-C9 -176°,0.90
3,C1-O2-C3-O4 1°; O2-C3-C5-C6 -61°; C5-C7-P8-C9 -19°,5.23

COC(=O)/C(C)=C/SC:

conformer,shape,energy above the lowest (kcal/mol)
1,C1-O2-C3-O4 0°; O2-C3-C5-C6 0°; C5-C7-S8-C9 179°,0.00
2,C1-O2-C3-O4 0°; O2-C3-C5-C6 180°; C5-C7-S8-C9 176°,0.01
3,C1-O2-C3-O4 0°; O2-C3-C5-C6 180°; C5-C7-S8-C9 179°,0.02

COC(=O)/C(C)=C\SC:

conformer,shape,energy above the lowest (kcal/mol)
1,C1-O2-C3-O4 0°; O2-C3-C5-C6 180°; C5-C7-S8-C9 -179°,0.00
2,C1-O2-C3-O4 -5°; O2-C3-C5-C6 115°; C5-C7-S8-C9 139°,4.81

COC(=O)/C(C)=C/[N+](=O)[O-]:

conformer,shape,energy above the lowest (kcal/mol)
1,C1-O2-C3-O4 0°; O2-C3-C5-C6 -178°; C5-C7-N8-O9 27°,0.00
2,C1-O2-C3-O4 0°; O2-C3-C5-C6 -2°; C5-C7-N8-O9 -144°,0.39

COC(=O)/C(C)=C\[N+](=O)[O-]:

conformer,shape,energy above the lowest (kcal/mol)
1,C1-O2-C3-O4 -7°; O2-C3-C5-C6 101°; C5-C7-N8-O9 172°,0.00
2,C1-O2-C3-O4 174°; O2-C3-C5-C6 -93°; C5-C7-N8-O9 173°,6.23